## Conformers of CC(C)C[C@H](N)C=O, computed (gas phase, atoms numbered as in the SMILES, hydrogens last, machine-learned potential, ±0.004 eV)

| conformer | shape | relative energy (eV) |
| --- | --- | --- |
| 1 | C1-C2-C4-C5 -59°; C2-C4-C5-N6 -58°; C4-C5-N6-H19 -60°; C4-C5-C7-O8 122° | 0.000 |
| 2 | C1-C2-C4-C5 61°; C2-C4-C5-N6 52°; C4-C5-N6-H19 177°; C4-C5-C7-O8 134° | 0.050 |
| 3 | C1-C2-C4-C5 179°; C2-C4-C5-N6 -179°; C4-C5-N6-H19 -64°; C4-C5-C7-O8 111° | 0.061 |
| 4 | C1-C2-C4-C5 178°; C2-C4-C5-N6 -58°; C4-C5-N6-H19 72°; C4-C5-C7-O8 -12° | 0.065 |
| 5 | C1-C2-C4-C5 -171°; C2-C4-C5-N6 -79°; C4-C5-N6-H19 -58°; C4-C5-C7-O8 122° | 0.068 |